# Geometry, computed (isolated molecules, Å, at the energy minimum)

## CC#CCC[C@H](Br)N(C)C, C8H14BrN

Rotational constants (GHz): 1.154, 0.514, 0.450

24
C8H14BrN
C 1.0310 1.8692 3.6244
C 0.6122 0.6739 2.8969
C 0.2599 -0.3219 2.3134
C -0.1615 -1.5050 1.5626
C 0.1805 -1.4043 0.0753
C -0.4737 -0.2169 -0.5955
Br -2.5275 -0.6626 -0.6592
N 0.0185 0.1251 -1.8451
C 0.0763 -0.9325 -2.8378
C -0.5184 1.3620 -2.3819
H 0.3057 2.6712 3.5002
H 1.9951 2.2235 3.2644
H 1.1235 1.6582 4.6881
H -1.2362 -1.6472 1.6779
H 0.3268 -2.3883 1.9752
H 1.2600 -1.2789 -0.0393
H -0.1124 -2.3285 -0.4198
H -0.5040 0.6533 0.0515
H 0.5939 -0.5555 -3.7168
H -0.9279 -1.2616 -3.1279
H 0.6304 -1.7844 -2.4541
H -0.4849 2.1337 -1.6160
H 0.0893 1.6783 -3.2271
H -1.5566 1.2391 -2.7092

## CC#CCC[C@H](Br)OC, C7H11BrO

Rotational constants (GHz): 1.638, 0.497, 0.478

20
C7H11BrO
C -1.2944 -2.9701 1.4200
C -0.8468 -2.1208 0.3195
C -0.4756 -1.4335 -0.6004
C -0.0483 -0.5487 -1.6850
C -0.5372 0.8907 -1.4855
C -0.0007 1.4764 -0.2050
Br -0.8222 3.2829 0.0517
O 1.3631 1.5600 -0.2736
C 1.9881 1.8384 0.9693
H -1.3277 -2.4092 2.3523
H -2.2911 -3.3609 1.2245
H -0.6194 -3.8131 1.5557
H 1.0392 -0.5536 -1.7534
H -0.4339 -0.9230 -2.6335
H -0.2030 1.5135 -2.3148
H -1.6246 0.9175 -1.4537
H -0.3349 0.9355 0.6805
H 1.7181 2.8364 1.3149
H 3.0577 1.7820 0.7988
H 1.6934 1.0995 1.7175